## Conformers, computed (gas phase, atoms numbered as in the SMILES, hydrogens last, machine-learned potential, ±0.004 eV)

### O=C(O)Oc1snc(OCc2nnno2)c1O

conformer  shape                                                                                                                     relative energy (eV)
1          O1-C2-O3-H18 1°; O1-C2-O4-C5 6°; C2-O4-C5-S6 142°; N7-C8-O9-C10 -3°; C8-O9-C10-C11 -70°; hydrogen bond O17-H···O1 1.85 Å  0.000
2          O1-C2-O3-H18 1°; O1-C2-O4-C5 6°; C2-O4-C5-S6 143°; N7-C8-O9-C10 0°; C8-O9-C10-C11 178°; hydrogen bond O17-H···O1 1.84 Å   0.012
3          O1-C2-O3-H18 0°; O1-C2-O4-C5 0°; C2-O4-C5-S6 0°; N7-C8-O9-C10 1°; C8-O9-C10-C11 -179°                                     0.016
4          O1-C2-O3-H18 -180°; O1-C2-O4-C5 0°; C2-O4-C5-S6 0°; N7-C8-O9-C10 0°; C8-O9-C10-C11 176°                                   0.037
5          O1-C2-O3-H18 0°; O1-C2-O4-C5 -3°; C2-O4-C5-S6 111°; N7-C8-O9-C10 -1°; C8-O9-C10-C11 -177°                                 0.084

### O=C(O)S[C@@H](CC(=O)c1conn1)c1cccc(C(F)F)c1

conformer  shape                                                                                     relative energy (eV)
1          O1-C2-O3-H23 0°; O1-C2-S4-C5 1°; C2-S4-C5-C6 73°; S4-C5-C6-C7 -172°; C5-C6-C7-O8 12°      0.000
2          O1-C2-O3-H23 -1°; O1-C2-S4-C5 -4°; C2-S4-C5-C6 158°; S4-C5-C6-C7 -58°; C5-C6-C7-O8 115°   0.063
3          O1-C2-O3-H23 1°; O1-C2-S4-C5 0°; C2-S4-C5-C6 -64°; S4-C5-C6-C7 -51°; C5-C6-C7-O8 116°     0.109
4          O1-C2-O3-H23 -1°; O1-C2-S4-C5 177°; C2-S4-C5-C6 166°; S4-C5-C6-C7 -180°; C5-C6-C7-O8 75°  0.116
5          O1-C2-O3-H23 0°; O1-C2-S4-C5 -178°; C2-S4-C5-C6 74°; S4-C5-C6-C7 178°; C5-C6-C7-O8 61°    0.133

### O=C(O)S[C@@]1(CCc2cnon2)NCNc2ncnnc21

conformer  shape                                                                                                                                                        relative energy (eV)
1          O1-C2-O3-H22 170°; O1-C2-S4-C5 166°; C2-S4-C5-C6 -71°; S4-C5-C6-C7 169°; C5-C6-C7-C8 47°; hydrogen bond O3-H···N13 1.73 Å; hydrogen bond N13-H···N12 2.28 Å  0.000
2          O1-C2-O3-H22 2°; O1-C2-S4-C5 -6°; C2-S4-C5-C6 -67°; S4-C5-C6-C7 -38°; C5-C6-C7-C8 87°; hydrogen bond N13-H···O1 2.15 Å                                       0.121
3          O1-C2-O3-H22 177°; O1-C2-S4-C5 -4°; C2-S4-C5-C6 -73°; S4-C5-C6-C7 173°; C5-C6-C7-C8 63°; hydrogen bond N13-H···O1 2.08 Å                                     0.139
4          O1-C2-O3-H22 0°; O1-C2-S4-C5 8°; C2-S4-C5-C6 160°; S4-C5-C6-C7 -71°; C5-C6-C7-C8 -90°                                                                        0.235
5          O1-C2-O3-H22 -1°; O1-C2-S4-C5 -14°; C2-S4-C5-C6 56°; S4-C5-C6-C7 46°; C5-C6-C7-C8 61°                                                                        0.299

### O=C(O)Sc1n[nH]nc1C(=O)Oc1cnsn1

conformer  shape                                                                                         relative energy (eV)
1          O1-C2-O3-H18 -4°; O1-C2-S4-C5 2°; C2-S4-C5-N6 -129°; N8-C9-C10-O11 20°; C9-C10-O12-C13 -170°  0.000
2          O1-C2-O3-H18 0°; O1-C2-S4-C5 -4°; C2-S4-C5-N6 125°; N8-C9-C10-O11 170°; C9-C10-O12-C13 -176°  0.001
3          O1-C2-O3-H18 0°; O1-C2-S4-C5 -3°; C2-S4-C5-N6 124°; N8-C9-C10-O11 169°; C9-C10-O12-C13 -178°  0.001
4          O1-C2-O3-H18 0°; O1-C2-S4-C5 -5°; C2-S4-C5-N6 122°; N8-C9-C10-O11 175°; C9-C10-O12-C13 -180°  0.014

### O=C(O)Sc1nnc[nH]1

conformer  shape                                                                                   relative energy (eV)
1          O1-C2-O3-H10 180°; O1-C2-S4-C5 -180°; C2-S4-C5-N6 0°; hydrogen bond O3-H···N6 1.64 Å    0.000
2          O1-C2-O3-H10 0°; O1-C2-S4-C5 0°; C2-S4-C5-N6 180°; hydrogen bond N9-H···O1 1.99 Å       0.059
3          O1-C2-O3-H10 -180°; O1-C2-S4-C5 -1°; C2-S4-C5-N6 -179°; hydrogen bond N9-H···O1 1.98 Å  0.208
4          O1-C2-O3-H10 0°; O1-C2-S4-C5 180°; C2-S4-C5-N6 179°                                     0.266

### O=C(O)c1[nH]cc2c1CCCN2

conformer  shape                               relative energy (eV)
1          O1-C2-O3-H13 0°; O1-C2-C4-N5 -1°    0.000
2          O1-C2-O3-H13 0°; O1-C2-C4-N5 179°   0.034
3          O1-C2-O3-H13 -179°; O1-C2-C4-N5 2°  0.187